**Computed proton affinities (isolated molecules, 298.15 K, machine-learned potential, ±2 kJ/mol)**

NC(=O)CC=NCBr:

{"ion_formed": "NC(=O)CC=[NH+]CBr", "atom": "N", "proton_affinity_kj_per_mol": 938}

C#Cc1cc(S)cc(CN)n1:

{"ion_formed": "C#Cc1cc(S)cc(CN)[nH+]1", "atom": "N", "proton_affinity_kj_per_mol": 984}
{"ion_formed": "C#Cc1cc(S)cc(C[NH3+])n1", "atom": "N", "proton_affinity_kj_per_mol": 953}
{"ion_formed": "C#Cc1cc([SH2+])cc(CN)n1", "atom": "S", "proton_affinity_kj_per_mol": 768}

CN(C)COC(=O)NCC=O:

{"ion_formed": "C[NH+](C)COC(=O)NCC=O", "atom": "N", "proton_affinity_kj_per_mol": 968}